# Conformers, computed (isolated molecules, atoms numbered as in the SMILES, hydrogens last, machine-learned potential, ±0.4 kJ/mol)

## C=CCn1ccc(=O)cc1

conformer,shape,relative energy (kJ/mol)
1,C1-C2-C3-N4 0°; C2-C3-N4-C5 -86°,0.00
2,C1-C2-C3-N4 123°; C2-C3-N4-C5 -66°,3.32

## Nc1cccc(N(CC(=O)O)[C@H]2Cc3c(B(O)O)cccc32)c1

conformer,shape,relative energy (kJ/mol)
1,H24-N1-C2-C3 -155°; C5-C6-N7-C8 167°; C6-N7-C8-C9 -66°; N7-C8-C9-O10 -22°; C8-C9-O11-H31 176°,0.00
2,H24-N1-C2-C3 -26°; C5-C6-N7-C8 152°; C6-N7-C8-C9 99°; N7-C8-C9-O10 6°; C8-C9-O11-H31 -178°,2.26
3,H24-N1-C2-C3 -155°; C5-C6-N7-C8 -28°; C6-N7-C8-C9 99°; N7-C8-C9-O10 5°; C8-C9-O11-H31 -179°,13.25
4,H24-N1-C2-C3 -26°; C5-C6-N7-C8 10°; C6-N7-C8-C9 67°; N7-C8-C9-O10 -150°; C8-C9-O11-H31 180°,14.94
5,H24-N1-C2-C3 -28°; C5-C6-N7-C8 32°; C6-N7-C8-C9 -99°; N7-C8-C9-O10 172°; C8-C9-O11-H31 -180°,21.79

## NC/C=C/[C@H](O)c1ccc(N)cc1

conformer,shape,relative energy (kJ/mol)
1,H14-N1-C2-C3 54°; N1-C2-C3-C4 -118°; C3-C4-C5-O6 4°; C4-C5-O6-H21 -167°; C4-C5-C7-C8 -118°,0.00
2,H14-N1-C2-C3 63°; N1-C2-C3-C4 115°; C3-C4-C5-O6 3°; C4-C5-O6-H21 -168°; C4-C5-C7-C8 -120°,0.04
3,H14-N1-C2-C3 -66°; N1-C2-C3-C4 121°; C3-C4-C5-O6 -118°; C4-C5-O6-H21 50°; C4-C5-C7-C8 -80°,0.44
4,H14-N1-C2-C3 -175°; N1-C2-C3-C4 -123°; C3-C4-C5-O6 -117°; C4-C5-O6-H21 49°; C4-C5-C7-C8 -82°,0.86
5,H14-N1-C2-C3 65°; N1-C2-C3-C4 -125°; C3-C4-C5-O6 -125°; C4-C5-O6-H21 -169°; C4-C5-C7-C8 -103°,1.59

## COC[C@H]1C=C(N)C1

conformer,shape,relative energy (kJ/mol)
1,C1-O2-C3-C4 179°; O2-C3-C4-C5 -171°; C5-C6-N7-H16 -154°,0.00
2,C1-O2-C3-C4 179°; O2-C3-C4-C5 -52°; C5-C6-N7-H16 151°,4.73
3,C1-O2-C3-C4 -80°; O2-C3-C4-C5 -168°; C5-C6-N7-H16 153°,4.75
4,C1-O2-C3-C4 94°; O2-C3-C4-C5 -52°; C5-C6-N7-H16 21°,7.77

## CO[C@H]1C[C@H](O)C[C@@H]1[N+](=O)[O-]

conformer,shape,relative energy (kJ/mol)
1,C1-O2-C3-C4 169°; C4-C5-O6-H19 -82°; C7-C8-N9-O10 -50°; hydrogen bond O6-H···O10 1.99 Å,0.00
2,C1-O2-C3-C4 166°; C4-C5-O6-H19 -152°; C7-C8-N9-O10 7°,3.34
3,C1-O2-C3-C4 71°; C4-C5-O6-H19 -82°; C7-C8-N9-O10 -53°; hydrogen bond O6-H···O10 2.02 Å,3.87
4,C1-O2-C3-C4 168°; C4-C5-O6-H19 75°; C7-C8-N9-O10 -52°,9.53
5,C1-O2-C3-C4 168°; C4-C5-O6-H19 171°; C7-C8-N9-O10 -51°,10.39

## CC#CCC(=S)OCCl

conformer,shape,relative energy (kJ/mol)
1,C3-C4-C5-S6 -114°; C4-C5-O7-C8 -180°; C5-O7-C8-Cl9 -83°,0.00
2,C3-C4-C5-S6 115°; C4-C5-O7-C8 179°; C5-O7-C8-Cl9 84°,0.02
3,C3-C4-C5-S6 111°; C4-C5-O7-C8 176°; C5-O7-C8-Cl9 -82°,0.47
4,C3-C4-C5-S6 -114°; C4-C5-O7-C8 -178°; C5-O7-C8-Cl9 179°,3.64
5,C3-C4-C5-S6 -110°; C4-C5-O7-C8 11°; C5-O7-C8-Cl9 77°,21.88